Tautomeric equilibria, computed (isolated molecules, 298.15 K, ±0.4 kcal/mol)

tautomer A	tautomer B	ΔH (A to B) (kcal/mol)	ΔG (A to B) (kcal/mol)
C=C(O)NCC(N)=O	CC(=O)NCC(N)=O	-24.9	-25.4
C=C(O)NCC(=N)O	CC(=O)NCC(N)=O	-37.1	-37.6
C=C(O)NC=C(N)O	CC(=O)NCC(N)=O	-50.0	-50.7
CC(O)=NCC(N)=O	CC(=O)NCC(N)=O	-12.3	-13.2
CC(C)(C)C=C(N)O	CC(C)(C)CC(N)=O	-25.3	-25.7
CC(C)(C)CC(=N)O	CC(C)(C)CC(N)=O	-11.2	-11.9
CS(=O)(=O)C=C(N)O	CS(=O)(=O)CC(N)=O	-13.0	-13.6
CS(=O)(=O)CC(=N)O	CS(=O)(=O)CC(N)=O	-12.7	-13.1
C[Si](C)(C)C=C(N)O	C[Si](C)(C)CC(N)=O	-22.0	-22.0
C[Si](C)(C)CC(=N)O	C[Si](C)(C)CC(N)=O	-11.6	-12.0
NC(O)=CBr	NC(=O)CBr	-22.9	-23.2
N=C(O)CBr	NC(=O)CBr	-12.1	-12.6
NC(O)=CC(F)F	NC(=O)CC(F)F	-20.9	-21.4
N=C(O)CC(F)F	NC(=O)CC(F)F	-12.0	-12.4